# Conformers (calculated, isolated molecules, atoms numbered as in the SMILES, hydrogens last, ±0.1 kcal/mol)

## CCO[C@H]1[C@H](CCO)CC[C@H]1[C@H](C)[C@H]1CCCSCC1

| conformer | shape | energy above the lowest (kcal/mol) |
| --- | --- | --- |
| 1 | C1-C2-O3-C4 178°; C2-O3-C4-C5 83°; C4-C5-C6-C7 157°; C5-C6-C7-O8 64°; C6-C7-O8-H32 -65° | 0.00 |
| 2 | C1-C2-O3-C4 -178°; C2-O3-C4-C5 137°; C4-C5-C6-C7 173°; C5-C6-C7-O8 176°; C6-C7-O8-H32 62° | 0.06 |
| 3 | C1-C2-O3-C4 173°; C2-O3-C4-C5 158°; C4-C5-C6-C7 -178°; C5-C6-C7-O8 -60°; C6-C7-O8-H32 -179° | 0.47 |
| 4 | C1-C2-O3-C4 54°; C2-O3-C4-C5 62°; C4-C5-C6-C7 154°; C5-C6-C7-O8 63°; C6-C7-O8-H32 -64° | 1.95 |
| 5 | C1-C2-O3-C4 179°; C2-O3-C4-C5 155°; C4-C5-C6-C7 176°; C5-C6-C7-O8 179°; C6-C7-O8-H32 59° | 2.37 |

## CCO[C@H]1[C@H](CCO)CC[C@H]1[C@H](C)[C@@H]1CCCSCC1

| conformer | shape | energy above the lowest (kcal/mol) |
| --- | --- | --- |
| 1 | C1-C2-O3-C4 -180°; C2-O3-C4-C5 84°; C4-C5-C6-C7 76°; C5-C6-C7-O8 -179°; C6-C7-O8-H32 -180° | 0.00 |
| 2 | C1-C2-O3-C4 -176°; C2-O3-C4-C5 147°; C4-C5-C6-C7 177°; C5-C6-C7-O8 -177°; C6-C7-O8-H32 -64° | 0.09 |
| 3 | C1-C2-O3-C4 175°; C2-O3-C4-C5 159°; C4-C5-C6-C7 178°; C5-C6-C7-O8 -59°; C6-C7-O8-H32 -59° | 0.29 |
| 4 | C1-C2-O3-C4 -179°; C2-O3-C4-C5 81°; C4-C5-C6-C7 76°; C5-C6-C7-O8 -68°; C6-C7-O8-H32 -70° | 1.29 |
| 5 | C1-C2-O3-C4 -72°; C2-O3-C4-C5 99°; C4-C5-C6-C7 -49°; C5-C6-C7-O8 -68°; C6-C7-O8-H32 -173° | 1.59 |

## CCO[C@H]1[C@H](CCO)CC[C@H]1[C@@H](C)[C@H]1CCCSCC1

| conformer | shape | energy above the lowest (kcal/mol) |
| --- | --- | --- |
| 1 | C1-C2-O3-C4 -179°; C2-O3-C4-C5 161°; C4-C5-C6-C7 170°; C5-C6-C7-O8 -61°; C6-C7-O8-H32 -57° | 0.00 |
| 2 | C1-C2-O3-C4 81°; C2-O3-C4-C5 79°; C4-C5-C6-C7 -55°; C5-C6-C7-O8 178°; C6-C7-O8-H32 61° | 0.42 |
| 3 | C1-C2-O3-C4 -83°; C2-O3-C4-C5 158°; C4-C5-C6-C7 170°; C5-C6-C7-O8 178°; C6-C7-O8-H32 60° | 1.44 |
| 4 | C1-C2-O3-C4 179°; C2-O3-C4-C5 80°; C4-C5-C6-C7 -50°; C5-C6-C7-O8 -69°; C6-C7-O8-H32 -175° | 2.77 |
| 5 | C1-C2-O3-C4 81°; C2-O3-C4-C5 73°; C4-C5-C6-C7 -49°; C5-C6-C7-O8 -68°; C6-C7-O8-H32 -175° | 3.75 |